Chair cut from calcium oxide, Ca21O21, calculated:

Root-mean-square spreads of the atoms along three axes (Å): as cut 4.1 × 2.7 × 2.5, relaxed 3.1 × 2.6 × 1.6

Energy released: 39.5 eV, ±2%

As cut (Å):
O (-2.36, -4.70, -4.69); Ca (-2.36, -4.72, -2.35); O (-2.38, -4.68, 0.03); Ca (-2.35, -2.33, -4.73); O (-2.36, -2.32, -2.36); Ca (-2.34, -2.38, 0.03); O (-2.35, -2.39, 2.34); Ca (-2.34, -2.36, 4.74); O (-2.34, -2.34, 7.06); Ca (-2.39, 0.00, 2.36); O (-2.35, -0.00, 4.73); Ca (-2.32, 0.01, 7.05); O (-2.38, 2.36, -7.08); Ca (-2.36, 2.37, -4.70); O (-2.34, 2.32, -2.38); Ca (-2.35, 2.35, 0.01); O (-2.33, 2.38, 2.34); Ca (-2.36, 2.37, 4.71); O (-2.35, 2.33, 7.07); O (-2.36, 4.71, -4.70); Ca (-2.33, 4.68, -2.34); O (-2.31, 4.68, 0.02); Ca (0.01, -2.32, 2.32); O (0.00, 0.00, 2.36); Ca (-0.01, 2.31, 2.33); Ca (2.33, -2.30, -4.71); O (2.34, -2.33, -2.36); Ca (2.35, -2.31, 0.02); O (2.36, -2.37, 2.37); Ca (2.33, -0.01, 2.37); Ca (2.35, 2.35, -4.68); O (2.33, 2.37, -2.36); Ca (2.37, 2.34, 0.01); O (2.35, 2.35, 2.34); Ca (4.72, -2.35, -7.04); O (4.68, -2.34, -4.69); Ca (4.70, -2.33, -2.33); O (4.74, -2.34, 0.00); Ca (4.71, 2.34, -7.10); O (4.68, 2.36, -4.71); Ca (4.69, 2.36, -2.34); O (4.73, 2.35, -0.02)

Relaxed (Å):
O 0.31 -0.53 -2.58
Ca 0.28 -1.73 -0.70
O -0.03 -3.81 0.21
Ca -1.81 -0.58 -2.91
O -2.13 -1.86 -1.18
Ca -2.09 -3.87 -0.32
O -2.77 -3.16 1.60
Ca -3.58 -2.62 3.46
O -1.58 -2.35 4.41
Ca -2.61 -0.86 0.83
O -3.23 -0.55 3.15
Ca -1.01 -0.18 3.78
O -1.98 1.61 -3.04
Ca -1.77 3.61 -4.03
O -2.15 4.60 -2.21
Ca -2.39 2.71 -1.06
O -2.83 1.40 0.68
Ca -3.38 1.63 2.75
O -1.42 1.85 3.40
O 0.36 3.78 -3.65
Ca -0.01 4.82 -1.73
O -0.13 2.91 -0.56
Ca -0.36 -2.97 2.30
O -0.43 -0.74 1.55
Ca -0.39 1.70 1.40
Ca 2.63 -0.19 -2.53
O 2.52 -1.49 -0.45
Ca 2.24 -3.99 0.76
O 1.75 -2.68 2.49
Ca 2.11 -0.67 1.64
Ca 0.34 1.70 -2.62
O 2.54 1.95 -1.88
Ca 2.19 2.86 0.02
O 1.80 1.50 1.63
Ca 4.39 -2.23 -5.10
O 4.25 -1.64 -3.21
Ca 4.36 -2.56 -1.17
O 3.98 -4.39 -0.35
Ca 2.02 0.20 -6.18
O 2.10 1.32 -4.53
Ca 2.55 3.29 -3.58
O 2.40 4.68 -1.53

* * *

Dog cut from diamond, C32H40, heated, 1.5 ps at each temperature:

| temperature (K) | bonds left from before heating | pieces | outcome |
| --- | --- | --- | --- |
| 300 | 100% | 1 | holds its shape |
| 700 | 100% | 1 | holds its shape |
| 1100 | 100% | 1 | holds its shape |
| 1600 | 100% | 1 | holds its shape |
| 2200 | 100% | 1 | holds its shape |

* * *

Tree cut from lithium fluoride, Li15F15, heated, 1.5 ps at each temperature:

temperature (K),bonds left from before heating,pieces,outcome
300,100%,1,bends but holds
700,80%,1,rearranges
1100,67%,1,loses its order
1600,35%,1,loses its order
2200,35%,2,loses its order and sheds a piece

Pieces at the end of 2200 K: Li14F14 and LiF